**Calculated bond dissociation enthalpies of NS(=O)(=O)C1(OC(=O)C2CCN2)CCCCC1 (isolated molecules, 298.15 K, ±0.6 kcal/mol)**

| bond | radicals formed | bond dissociation enthalpy (kcal/mol) |
| --- | --- | --- |
| N-S | [NH2] + O=C(OC1([S](=O)=O)CCCCC1)C1CCN1 | 75.4 |
| C-S | N[S](=O)=O + O=C(O[C]1CCCCC1)C1CCN1 | 72.1 |
| C-O | NS(=O)(=O)[C]1CCCCC1 + [O]C(=O)C1CCN1 | 84.6 |
| C-O | NS(=O)(=O)C1([O])CCCCC1 + O=[C]C1CCN1 | 95.4 |
| C-C | NS(=O)(=O)C1(O[C]=O)CCCCC1 + [CH]1CCN1 | 91.6 |
| N-H | [NH]S(=O)(=O)C1(OC(=O)C2CCN2)CCCCC1 + [H] | 107.5 |
| C-H | NS(=O)(=O)C1(OC(=O)[C]2CCN2)CCCCC1 + [H] | 85.4 |
| C-H | NS(=O)(=O)C1(OC(=O)C2[CH]CN2)CCCCC1 + [H] | 102.4 |
| C-H | NS(=O)(=O)C1(OC(=O)C2C[CH]N2)CCCCC1 + [H] | 95.1 |
| N-H | NS(=O)(=O)C1(OC(=O)C2CC[N]2)CCCCC1 + [H] | 95.9 |
| C-H | NS(=O)(=O)C1(OC(=O)C2CCN2)[CH]CCCC1 + [H] | 100.1 |
| C-H | NS(=O)(=O)C1(OC(=O)C2CCN2)C[CH]CCC1 + [H] | 98.7 |
| C-H | NS(=O)(=O)C1(OC(=O)C2CCN2)CC[CH]CC1 + [H] | 99.3 |